# Conformers, computed (gas phase, atoms numbered as in the SMILES, hydrogens last, ±0.004 eV)

## C#C/C=N/OC(=O)CCC(=O)O

conformer: shape, energy above the lowest (eV)
1: C3-N4-O5-C6 178°; N4-O5-C6-O7 177°; O5-C6-C8-C9 -175°; C6-C8-C9-C10 69°; C8-C9-C10-O11 15°, 0.000
2: C3-N4-O5-C6 -176°; N4-O5-C6-O7 3°; O5-C6-C8-C9 -167°; C6-C8-C9-C10 68°; C8-C9-C10-O11 12°, 0.014
3: C3-N4-O5-C6 -172°; N4-O5-C6-O7 4°; O5-C6-C8-C9 -163°; C6-C8-C9-C10 67°; C8-C9-C10-O11 10°, 0.014
4: C3-N4-O5-C6 179°; N4-O5-C6-O7 -1°; O5-C6-C8-C9 179°; C6-C8-C9-C10 180°; C8-C9-C10-O11 0°, 0.041
5: C3-N4-O5-C6 179°; N4-O5-C6-O7 179°; O5-C6-C8-C9 -178°; C6-C8-C9-C10 63°; C8-C9-C10-O11 -157°, 0.062

## C#C/C=N\OC(=O)CCC(=O)O

1: C3-N4-O5-C6 177°; N4-O5-C6-O7 -2°; O5-C6-C8-C9 166°; C6-C8-C9-C10 -67°; C8-C9-C10-O11 -12°, 0.000
2: C3-N4-O5-C6 -173°; N4-O5-C6-O7 4°; O5-C6-C8-C9 -164°; C6-C8-C9-C10 68°; C8-C9-C10-O11 8°, 0.001
3: C3-N4-O5-C6 -180°; N4-O5-C6-O7 180°; O5-C6-C8-C9 180°; C6-C8-C9-C10 179°; C8-C9-C10-O11 0°, 0.036
4: C3-N4-O5-C6 -176°; N4-O5-C6-O7 3°; O5-C6-C8-C9 -173°; C6-C8-C9-C10 62°; C8-C9-C10-O11 -159°, 0.065

## C#C/C=N/OC(=O)CCC(C)=O

1: C3-N4-O5-C6 178°; N4-O5-C6-O7 178°; O5-C6-C8-C9 -176°; C6-C8-C9-C10 68°; C8-C9-C10-C11 -158°, 0.000
2: C3-N4-O5-C6 174°; N4-O5-C6-O7 -3°; O5-C6-C8-C9 170°; C6-C8-C9-C10 -67°; C8-C9-C10-C11 160°, 0.014
3: C3-N4-O5-C6 172°; N4-O5-C6-O7 -4°; O5-C6-C8-C9 164°; C6-C8-C9-C10 -66°; C8-C9-C10-C11 165°, 0.015
4: C3-N4-O5-C6 -180°; N4-O5-C6-O7 0°; O5-C6-C8-C9 -179°; C6-C8-C9-C10 -180°; C8-C9-C10-C11 180°, 0.053

## C#C/C=N\OC(=O)CCC(C)=O

1: C3-N4-O5-C6 174°; N4-O5-C6-O7 -3°; O5-C6-C8-C9 169°; C6-C8-C9-C10 -67°; C8-C9-C10-C11 161°, 0.000
2: C3-N4-O5-C6 180°; N4-O5-C6-O7 0°; O5-C6-C8-C9 -175°; C6-C8-C9-C10 67°; C8-C9-C10-C11 -156°, 0.000
3: C3-N4-O5-C6 179°; N4-O5-C6-O7 179°; O5-C6-C8-C9 -178°; C6-C8-C9-C10 68°; C8-C9-C10-C11 -153°, 0.007
4: C3-N4-O5-C6 -179°; N4-O5-C6-O7 0°; O5-C6-C8-C9 179°; C6-C8-C9-C10 180°; C8-C9-C10-C11 -180°, 0.036

## C#C/C=N/OC(=O)CCF

1: C3-N4-O5-C6 -180°; N4-O5-C6-O7 0°; O5-C6-C8-C9 179°; C6-C8-C9-F10 179°, 0.000
2: C3-N4-O5-C6 -175°; N4-O5-C6-O7 4°; O5-C6-C8-C9 -146°; C6-C8-C9-F10 70°, 0.003
3: C3-N4-O5-C6 -179°; N4-O5-C6-O7 -175°; O5-C6-C8-C9 170°; C6-C8-C9-F10 -73°, 0.005
4: C3-N4-O5-C6 178°; N4-O5-C6-O7 178°; O5-C6-C8-C9 81°; C6-C8-C9-F10 176°, 0.040

## C#C/C=N/OC(=O)CO

1: C3-N4-O5-C6 180°; N4-O5-C6-O7 180°; O5-C6-C8-O9 -180°; C6-C8-O9-H14 0°; hydrogen bond O9-H···O7 2.06 Å, 0.000
2: C3-N4-O5-C6 178°; N4-O5-C6-O7 -1°; O5-C6-C8-O9 179°; C6-C8-O9-H14 2°; hydrogen bond O9-H···O7 2.10 Å, 0.039
3: C3-N4-O5-C6 -177°; N4-O5-C6-O7 175°; O5-C6-C8-O9 -58°; C6-C8-O9-H14 72°; hydrogen bond O9-H···N4 2.12 Å, 0.114
4: C3-N4-O5-C6 -171°; N4-O5-C6-O7 3°; O5-C6-C8-O9 -22°; C6-C8-O9-H14 54°, 0.179